Electron affinities of radicals (computed, isolated molecules, 298.15 K, machine-learned potential, ±2 kJ/mol)

radical,anion,electron affinity (kJ/mol)
C=CCC(C)[NH],C=CCC(C)[NH-],96.4
COC(=O)CC(C)C[NH],COC(=O)CC(C)C[NH-],99.0
COC(=O)[CH]C(C)CN,COC(=O)[CH-]C(C)CN,169.0
CS(=O)(=O)[C](CCO)c1ccccc1,CS(=O)(=O)[C-](CCO)c1ccccc1,231.6
CS(=O)(=O)C(CC[O])c1ccccc1,CS(=O)(=O)C(CC[O-])c1ccccc1,251.6
[CH2]S(=O)(=O)C(CCO)c1ccccc1,[CH2-]S(=O)(=O)C(CCO)c1ccccc1,255.4
[O]Cc1cnc(Br)nc1,[O-]Cc1cnc(Br)nc1,269.6
CC(C)c1cocc1C([O])=O,CC(C)c1cocc1C(=O)[O-],352.6